**Proton affinities, calculated (isolated molecules, 298.15 K, machine-learned potential, ±0.02 eV)**

**COC(C)=NCB(O)O**

| ion formed | atom | proton affinity (eV) |
| --- | --- | --- |
| COC(C)=[NH+]CB(O)O | N | 10.091 |
| COC(C)=NCB(O)[OH2+] | O | 7.958 |

**COC(C)=NCC(N)=O**

| ion formed | atom | proton affinity (eV) |
| --- | --- | --- |
| COC(C)=[NH+]CC(N)=O | N | 10.024 |
| COC(C)=NCC(N)=[OH+] | O | 9.592 |